Electron affinities of radicals, calculated (isolated molecules, 298.15 K, machine-learned potential, ±0.02 eV)

radical,anion,electron affinity (eV)
[NH]C=CCCO,[NH-]C=CCCO,1.388
NC=CCC[O],NC=CCC[O-],2.245
[CH2]C(=O)CC(=O)C=CCC#N,[CH2-]C(=O)CC(=O)C=CCC#N,2.528
CC(=O)CC(=O)C=C[CH]C#N,CC(=O)CC(=O)C=C[CH-]C#N,2.926
CC(=O)[CH]C(=O)C=CCC#N,CC(=O)[CH-]C(=O)C=CCC#N,3.235